Geometry (calculated, isolated molecules, Å, at the energy minimum):

19
C5H8F3NO2
C -1.2211 2.0630 -0.1631
F -2.3326 2.6707 -0.5942
C -0.8285 -1.3760 0.6473
C -0.7822 1.0074 -1.1479
F -0.2956 2.9994 0.0210
H -0.9168 -2.4524 0.5147
O 1.5700 0.7529 -0.9667
C 1.6229 -1.5102 0.3368
O 2.2677 -0.8092 1.3629
N 0.3566 -0.9069 -0.0492
H 2.2471 -1.5686 -0.5528
H -0.7629 -1.1518 1.7118
H -1.6253 0.3463 -1.3250
H -0.5302 1.5189 -2.0730
C 0.4739 0.2795 -0.7000
F -1.5008 1.5369 1.0392
H 1.4125 -2.5070 0.7133
H -1.7242 -0.9085 0.2573
H 2.5694 0.0156 0.9677

Structure: CN(CO)C(=O)CC(F)(F)F